**Computed interaction energies of CC1OCCO1 and formaldehyde, C=O, O···C (isolated molecules, molecules kept rigid in the shapes that they have in contact, zero with the same shapes far apart, ±0.1 kcal/mol)**

| distance (Å) | interaction energy (kcal/mol) |
| --- | --- |
| 2.31 | -2.0 |
| 2.51 | -3.9 |
| 2.71 | -4.4 |
| 2.91 | -4.1 |
| 3.11 | -3.6 |
| 3.41 | -2.8 |
| 3.71 | -2.0 |
| 4.21 | -1.2 |
| 4.71 | -0.8 |
| 5.71 | -0.4 |
| 6.71 | -0.2 |
| 8.71 | -0.1 |